Geometry and vibrations of CC(=O)[C@@H]1CC[C@@H](OC(F)(F)F)C1, C8H11F3O2, computed (isolated molecules, Å, at the energy minimum)

24
CC(=O)[C@@H]1CC[C@@H](OC(F)(F)F)C1
H -1.18 -3.23 1.74
C 0.69 1.29 -0.35
C -0.35 3.36 0.11
C -0.52 -0.62 -1.09
F 0.49 4.11 -0.63
H 1.52 -0.17 -1.64
H -1.41 -3.24 -0.00
H 1.57 1.93 -0.38
H -1.50 -0.18 -1.26
F -1.53 3.96 0.13
H 0.34 0.88 -2.46
C 0.65 0.36 0.85
H -1.24 -0.74 0.97
H -0.13 -4.25 0.73
H 0.32 0.87 1.75
O 1.51 -2.33 0.77
C -0.66 -3.30 0.78
C 0.57 0.35 -1.53
H -0.48 -1.56 -1.63
O -0.50 2.13 -0.37
F 0.15 3.38 1.36
H 1.64 -0.04 1.02
C 0.32 -2.16 0.69
C -0.29 -0.79 0.44

Frequencies (harmonic, cm-1): 19, 36, 61, 81, 100, 131, 183, 212, 265, 315, 343, 396, 447, 481, 563, 582, 597, 629, 648, 682, 715, 787, 845, 877, 917, 932, 942, 972, 989, 1012, 1028, 1056, 1092, 1106, 1177, 1186, 1194, 1222, 1233, 1267, 1280, 1318, 1324, 1325, 1357, 1365, 1382, 1403, 1417, 1473, 1479, 1486, 1493, 1507, 1772, 3044, 3063, 3067, 3072, 3080, 3114, 3116, 3118, 3132, 3143, 3165
Zero-point energy: 118.4 kcal/mol
Entropy at 298.15 K (vibrations below 60 cm^-1 counted as 60): 471.2 J/(mol K)
Rotational constants (GHz): 1.944, 0.372, 0.367